**Electron affinities of radicals, computed (isolated molecules, 298.15 K, from a machine-learned potential, ±2 kJ/mol)**

radical	anion	electron affinity (kJ/mol)
[CH2]C(=O)Nc1csc(C(C)C)n1	[CH2-]C(=O)Nc1csc(C(C)C)n1	182.3
CC(=O)[N]c1csc(C(C)C)n1	CC(=O)[N-]c1csc(C(C)C)n1	262.2